Computed forces (±0.2 kcal/mol/Å), one bond to hydrogen stretched or pressed. Atoms in the order of the SMILES, hydrogens last

molecule,bond,relaxed length (Å),length (Å),"force on H, away from its neighbour (kcal/mol/Å)",energy above the relaxed shape (kcal/mol)
C=C(C)[C@@H]1[C@@H]2[C@H]1[C@@H]2[S@@](C)=O,C4–H16,1.085,1.302,-90.9,12.1
C/C(=C/[Si](C)(C)C)C(C)(C)C,C11–H33,1.090,1.308,-90.3,12.1
O=[N+]([O-])c1ccc([C@@H](Cl)C[SiH3])cc1,Si11–H19,1.474,1.357,65.5,3.5